Conformers (computed, gas phase, atoms numbered as in the SMILES, hydrogens last, machine-learned potential, ±0.004 eV):

**CCc1cc2cnccc2cc1C[C@]1(S[C@H]2N[C@@H]2F)C[C@H](Cl)O1**

conformer,shape,ΔE (eV)
1,C1-C2-C3-C4 56°; C11-C12-C13-C14 -93°; C12-C13-C14-S15 -178°; C13-C14-S15-C16 57°; C14-S15-C16-N17 55°; hydrogen bond N17-H···O23 2.26 Å,0.000
2,C1-C2-C3-C4 -96°; C11-C12-C13-C14 -78°; C12-C13-C14-S15 74°; C13-C14-S15-C16 54°; C14-S15-C16-N17 55°; hydrogen bond N17-H···O23 2.27 Å,0.047
3,C1-C2-C3-C4 -96°; C11-C12-C13-C14 -91°; C12-C13-C14-S15 -177°; C13-C14-S15-C16 64°; C14-S15-C16-N17 -166°,0.088
4,C1-C2-C3-C4 96°; C11-C12-C13-C14 83°; C12-C13-C14-S15 171°; C13-C14-S15-C16 62°; C14-S15-C16-N17 -168°,0.121
5,C1-C2-C3-C4 -98°; C11-C12-C13-C14 -71°; C12-C13-C14-S15 -60°; C13-C14-S15-C16 82°; C14-S15-C16-N17 172°,0.152

**CCc1cc2cnccc2cc1C[C@]1(S[C@H]2N[C@@H]2F)C[C@@H](Cl)O1**

conformer,shape,ΔE (eV)
1,C1-C2-C3-C4 -94°; C11-C12-C13-C14 -91°; C12-C13-C14-S15 -178°; C13-C14-S15-C16 57°; C14-S15-C16-N17 58°; hydrogen bond N17-H···O23 2.30 Å,0.000
2,C1-C2-C3-C4 4°; C11-C12-C13-C14 -90°; C12-C13-C14-S15 -177°; C13-C14-S15-C16 58°; C14-S15-C16-N17 60°,0.022
3,C1-C2-C3-C4 -93°; C11-C12-C13-C14 -92°; C12-C13-C14-S15 -172°; C13-C14-S15-C16 -177°; C14-S15-C16-N17 93°,0.043
4,C1-C2-C3-C4 -94°; C11-C12-C13-C14 -92°; C12-C13-C14-S15 -174°; C13-C14-S15-C16 -174°; C14-S15-C16-N17 -137°,0.103
5,C1-C2-C3-C4 1°; C11-C12-C13-C14 -69°; C12-C13-C14-S15 -56°; C13-C14-S15-C16 76°; C14-S15-C16-N17 62°,0.105

**CCc1cc2csnc2nn1**

conformer,shape,ΔE (eV)
1,C1-C2-C3-C4 -109°,0.000
2,C1-C2-C3-C4 179°,0.085